# Conformers (calculated, isolated molecules, atoms numbered as in the SMILES, hydrogens last, ±0.4 kJ/mol)

## O/N=C/[C@@H]1[C@H]2NCOC[C@@H]2NC[C@@H]1/N=C\c1nnco1

| conformer | shape | ΔE (kJ/mol) |
| --- | --- | --- |
| 1 | H21-O1-N2-C3 178°; N2-C3-C4-C5 22°; C12-C13-N14-C15 148°; N14-C15-C16-N17 -6° | 0.0 |
| 2 | H21-O1-N2-C3 178°; N2-C3-C4-C5 19°; C12-C13-N14-C15 146°; N14-C15-C16-N17 -3° | 0.0 |
| 3 | H21-O1-N2-C3 -179°; N2-C3-C4-C5 -122°; C12-C13-N14-C15 91°; N14-C15-C16-N17 -14° | 8.9 |
| 4 | H21-O1-N2-C3 -179°; N2-C3-C4-C5 -1°; C12-C13-N14-C15 84°; N14-C15-C16-N17 -12° | 16.7 |

## O/N=C/[C@@H]1[C@H]2NCOC[C@H]2NC[C@H]1/N=C\c1nnco1

| conformer | shape | ΔE (kJ/mol) |
| --- | --- | --- |
| 1 | H21-O1-N2-C3 179°; N2-C3-C4-C5 2°; C12-C13-N14-C15 -154°; N14-C15-C16-N17 -9°; C3 on C4 axial; N6 on C5 axial; C9 on C10 equatorial; N14 on C13 axial; C4 on C5 equatorial; N11 on C10 axial | 0.0 |
| 2 | H21-O1-N2-C3 -179°; N2-C3-C4-C5 126°; C12-C13-N14-C15 -86°; N14-C15-C16-N17 9°; C3 on C4 axial; N6 on C5 axial; C9 on C10 equatorial; N14 on C13 axial; C4 on C5 equatorial; N11 on C10 axial; hydrogen bond N6-H···N14 2.27 Å | 3.7 |
| 3 | H21-O1-N2-C3 179°; N2-C3-C4-C5 128°; C12-C13-N14-C15 -155°; N14-C15-C16-N17 175°; C3 on C4 axial; N6 on C5 axial; C9 on C10 equatorial; N14 on C13 axial; C4 on C5 equatorial; N11 on C10 axial | 7.7 |
| 4 | H21-O1-N2-C3 179°; N2-C3-C4-C5 129°; C12-C13-N14-C15 -151°; N14-C15-C16-N17 170°; C3 on C4 axial; N6 on C5 axial; C9 on C10 equatorial; N14 on C13 axial; C4 on C5 equatorial; N11 on C10 axial | 7.7 |

## O/N=C/[C@@H]1[C@@H]2CCCC[C@@H]2N[C@H]1O

| conformer | shape | ΔE (kJ/mol) |
| --- | --- | --- |
| 1 | H14-O1-N2-C3 -178°; N2-C3-C4-C5 109°; N11-C12-O13-H29 -48°; C4 on C5 equatorial; N11 on C10 axial | 0.0 |
| 2 | H14-O1-N2-C3 179°; N2-C3-C4-C5 139°; N11-C12-O13-H29 -163°; C4 on C5 equatorial; N11 on C10 axial | 1.0 |
| 3 | H14-O1-N2-C3 179°; N2-C3-C4-C5 -115°; N11-C12-O13-H29 -86°; C4 on C5 equatorial; N11 on C10 axial | 1.9 |
| 4 | H14-O1-N2-C3 180°; N2-C3-C4-C5 -26°; N11-C12-O13-H29 -44°; C4 on C5 equatorial; N11 on C10 axial | 3.9 |

## O/N=C/[C@@H]1[C@@H]2CCCC[C@H]2N[C@@H]1O

| conformer | shape | ΔE (kJ/mol) |
| --- | --- | --- |
| 1 | H14-O1-N2-C3 -180°; N2-C3-C4-C5 89°; N11-C12-O13-H29 -76°; C4 on C5 equatorial; N11 on C10 equatorial; hydrogen bond O13-H···N2 1.96 Å | 0.0 |
| 2 | H14-O1-N2-C3 178°; N2-C3-C4-C5 -116°; N11-C12-O13-H29 42°; C4 on C5 equatorial; N11 on C10 equatorial | 1.1 |
| 3 | H14-O1-N2-C3 -179°; N2-C3-C4-C5 -130°; N11-C12-O13-H29 174°; C4 on C5 equatorial; N11 on C10 equatorial | 1.3 |
| 4 | H14-O1-N2-C3 -179°; N2-C3-C4-C5 97°; N11-C12-O13-H29 -58°; C4 on C5 equatorial; N11 on C10 equatorial; hydrogen bond O13-H···N2 2.10 Å | 3.0 |
| 5 | H14-O1-N2-C3 179°; N2-C3-C4-C5 137°; N11-C12-O13-H29 -164°; C4 on C5 equatorial; N11 on C10 equatorial; hydrogen bond O13-H···N2 1.95 Å | 3.3 |

## O/N=C/[C@@H]1[C@H]2CCCC[C@@H]2N[C@@H]1O

| conformer | shape | ΔE (kJ/mol) |
| --- | --- | --- |
| 1 | H14-O1-N2-C3 179°; N2-C3-C4-C5 -115°; N11-C12-O13-H29 11°; C4 on C5 equatorial; N11 on C10 equatorial | 0.0 |
| 2 | H14-O1-N2-C3 -180°; N2-C3-C4-C5 -5°; N11-C12-O13-H29 -33°; C4 on C5 equatorial; N11 on C10 equatorial | 3.5 |
| 3 | H14-O1-N2-C3 -179°; N2-C3-C4-C5 122°; N11-C12-O13-H29 -178°; C4 on C5 equatorial; N11 on C10 equatorial; hydrogen bond O13-H···N2 2.09 Å | 10.0 |

## O/N=C/[C@@H]1[C@@H](S[C@@]2(Cl)CCCCS2)CN[C@]2(NO)CCCCC[C@H]12

| conformer | shape | ΔE (kJ/mol) |
| --- | --- | --- |
| 1 | H25-O1-N2-C3 -177°; N2-C3-C4-C5 -146°; C4-C5-S6-C7 -137°; C5-S6-C7-Cl8 -174°; N15-C16-N17-O18 -179°; C3 on C4 equatorial; S6 on C5 equatorial; N17 on C16 axial; C19 on C16 equatorial; C23 on C24 axial; S6 on C7 equatorial; Cl8 on C7 axial | 0.0 |
| 2 | H25-O1-N2-C3 174°; N2-C3-C4-C5 22°; C4-C5-S6-C7 -144°; C5-S6-C7-Cl8 -175°; N15-C16-N17-O18 -178°; C3 on C4 equatorial; S6 on C5 equatorial; N17 on C16 axial; C19 on C16 equatorial; C23 on C24 axial; S6 on C7 equatorial; Cl8 on C7 axial | 10.7 |
| 3 | H25-O1-N2-C3 180°; N2-C3-C4-C5 13°; C4-C5-S6-C7 -96°; C5-S6-C7-Cl8 178°; N15-C16-N17-O18 -68° | 13.0 |
| 4 | H25-O1-N2-C3 176°; N2-C3-C4-C5 24°; C4-C5-S6-C7 -146°; C5-S6-C7-Cl8 60°; N15-C16-N17-O18 81°; C3 on C4 equatorial; S6 on C5 equatorial; N17 on C16 axial; C19 on C16 equatorial; C23 on C24 axial; S6 on C7 equatorial; Cl8 on C7 axial | 16.0 |
| 5 | H25-O1-N2-C3 175°; N2-C3-C4-C5 18°; C4-C5-S6-C7 -148°; C5-S6-C7-Cl8 179°; N15-C16-N17-O18 -46° | 19.8 |